## Conformers (computed, isolated molecules, atoms numbered as in the SMILES, hydrogens last, ±0.1 kcal/mol)

### C[C@@H](c1ccnnc1/C=C/c1cnccn1)[C@H]1CO[C@@H](C(F)F)C1

| conformer | shape | ΔE (kcal/mol) |
| --- | --- | --- |
| 1 | C1-C2-C3-C4 95°; N7-C8-C9-C10 9°; C9-C10-C11-C12 -177°; C1-C2-C17-C18 61°; O19-C20-C21-F22 -176° | 0.00 |
| 2 | C1-C2-C3-C4 24°; N7-C8-C9-C10 10°; C9-C10-C11-C12 179°; C1-C2-C17-C18 -63°; O19-C20-C21-F22 -176° | 0.95 |
| 3 | C1-C2-C3-C4 23°; N7-C8-C9-C10 8°; C9-C10-C11-C12 179°; C1-C2-C17-C18 -60°; O19-C20-C21-F22 66° | 0.96 |
| 4 | C1-C2-C3-C4 24°; N7-C8-C9-C10 4°; C9-C10-C11-C12 177°; C1-C2-C17-C18 -69°; O19-C20-C21-F22 175° | 2.22 |
| 5 | C1-C2-C3-C4 53°; N7-C8-C9-C10 16°; C9-C10-C11-C12 15°; C1-C2-C17-C18 61°; O19-C20-C21-F22 -175° | 2.30 |

### C[C@@H](c1ccnnn1)[C@@H]1CC[C@@]23CC[C@@H]2CCNCO[C@H]13

| conformer | shape | ΔE (kcal/mol) |
| --- | --- | --- |
| 1 | C1-C2-C3-C4 -133°; C1-C2-C9-C10 -64° | 0.00 |
| 2 | C1-C2-C3-C4 -107°; C1-C2-C9-C10 -163° | 0.35 |
| 3 | C1-C2-C3-C4 59°; C1-C2-C9-C10 -167° | 0.77 |
| 4 | C1-C2-C3-C4 -107°; C1-C2-C9-C10 -163° | 0.86 |
| 5 | C1-C2-C3-C4 12°; C1-C2-C9-C10 64° | 1.03 |

### C[C@@H](c1ccnnn1)[C@@H]1CC[C@@]23CC[C@H]2CCNCO[C@@H]13

| conformer | shape | ΔE (kcal/mol) |
| --- | --- | --- |
| 1 | C1-C2-C3-C4 73°; C1-C2-C9-C10 -172° | 0.00 |
| 2 | C1-C2-C3-C4 34°; C1-C2-C9-C10 -61° | 0.04 |
| 3 | C1-C2-C3-C4 -134°; C1-C2-C9-C10 -57° | 0.25 |
| 4 | C1-C2-C3-C4 65°; C1-C2-C9-C10 -174° | 0.41 |
| 5 | C1-C2-C3-C4 -113°; C1-C2-C9-C10 -173° | 0.53 |

### C[C@@H](c1ccnnn1)[C@@H]1CC[C@@]23CC[C@H]2CCNCO[C@H]13

| conformer | shape | ΔE (kcal/mol) |
| --- | --- | --- |
| 1 | C1-C2-C3-C4 -134°; C1-C2-C9-C10 -62° | 0.00 |
| 2 | C1-C2-C3-C4 -107°; C1-C2-C9-C10 -172° | 0.31 |
| 3 | C1-C2-C3-C4 56°; C1-C2-C9-C10 -179° | 0.59 |
| 4 | C1-C2-C3-C4 -134°; C1-C2-C9-C10 -63° | 0.64 |
| 5 | C1-C2-C3-C4 20°; C1-C2-C9-C10 68° | 1.64 |

### C[C@@H](c1ccnnn1)[C@@H]1CC[C@]23CC[C@@H]2CCNCO[C@H]13

| conformer | shape | ΔE (kcal/mol) |
| --- | --- | --- |
| 1 | C1-C2-C3-C4 -119°; C1-C2-C9-C10 179° | 0.00 |
| 2 | C1-C2-C3-C4 61°; C1-C2-C9-C10 177° | 0.71 |
| 3 | C1-C2-C3-C4 -117°; C1-C2-C9-C10 178° | 0.85 |
| 4 | C1-C2-C3-C4 56°; C1-C2-C9-C10 177° | 1.02 |
| 5 | C1-C2-C3-C4 -122°; C1-C2-C9-C10 178° | 1.23 |

### C[C@@H](c1ccnnn1)c1nncc([C@@](C)(N)NO)n1

| conformer | shape | ΔE (kcal/mol) |
| --- | --- | --- |
| 1 | C1-C2-C3-C4 108°; C1-C2-C9-N10 126°; C12-C13-C14-C15 -100°; C13-C14-N16-H30 69°; C13-C14-N17-O18 -56° | 0.00 |
| 2 | C1-C2-C3-C4 -172°; C1-C2-C9-N10 119°; C12-C13-C14-C15 -105°; C13-C14-N16-H30 71°; C13-C14-N17-O18 -57° | 0.46 |
| 3 | C1-C2-C3-C4 -107°; C1-C2-C9-N10 142°; C12-C13-C14-C15 -85°; C13-C14-N16-H30 73°; C13-C14-N17-O18 -57°; hydrogen bond O18-H···N19 2.26 Å | 0.92 |
| 4 | C1-C2-C3-C4 65°; C1-C2-C9-N10 -49°; C12-C13-C14-C15 6°; C13-C14-N16-H30 54°; C13-C14-N17-O18 -170° | 2.79 |
| 5 | C1-C2-C3-C4 42°; C1-C2-C9-N10 105°; C12-C13-C14-C15 -77°; C13-C14-N16-H30 73°; C13-C14-N17-O18 -58°; hydrogen bond O18-H···N19 2.14 Å | 3.25 |